Reaction energies, calculated (isolated molecules, 298.15 K, ±0.03 eV)

reaction	reaction enthalpy (eV)
O=C(NCO)NCBr + hydrogen chloride (Cl) ⇌ O=C(NCO)NCCl + hydrogen bromide (Br)	0.078
OCc1cccc(O)n1 + chlorine (ClCl) ⇌ OCc1cc(Cl)cc(O)n1 + hydrogen chloride (Cl)	-1.253
3-aminopyridine (Nc1cccnc1) + nitric acid (O[N+](=O)[O-]) ⇌ Nc1cnccc1[N+](=O)[O-] + water (O)	-1.326
NCc1ccccc1O + chlorine (ClCl) ⇌ NC(Cl)c1ccccc1O + hydrogen chloride (Cl)	-1.377